# Enthalpies of isomers, computed (isolated molecules, 298.15 K, from a machine-learned potential, ±0.2 kcal/mol)

## C9H13BrO

{"isomer": "C=CO[C@@H](Br)/C=C\\C1CCC1", "enthalpy_above_the_lowest_of_these_kcal_per_mol": 1.1}
{"isomer": "C=CO[C@@H](Br)/C=C/C1CCC1", "enthalpy_above_the_lowest_of_these_kcal_per_mol": 0.0}

## C8H11F3O2

{"isomer": "CC(C)C(=O)/C=C/[C@@H](O)C(F)(F)F", "enthalpy_above_the_lowest_of_these_kcal_per_mol": 0.4}
{"isomer": "CC(C)C(=O)/C=C\\[C@@H](O)C(F)(F)F", "enthalpy_above_the_lowest_of_these_kcal_per_mol": 0.0}

## C11H12F3N3O4

{"isomer": "O=C(O)[C@H]1CC[C@@H](C(=O)c2nc(OC(F)(F)F)n[nH]2)CC1", "enthalpy_above_the_lowest_of_these_kcal_per_mol": 0.2}
{"isomer": "O=C(O)[C@H]1CC[C@H](C(=O)c2nc(OC(F)(F)F)n[nH]2)CC1", "enthalpy_above_the_lowest_of_these_kcal_per_mol": 0.0}